## Enthalpies of homolysis, calculated (isolated molecules, 298.15 K, ±2 kJ/mol)

### C=Cc1nc(C(=O)O)cs1

bond: radicals formed; enthalpy of homolysis (kJ/mol)
C-H: C=[C]c1nc(C(=O)O)cs1 + hydrogen atom, [H]; 438.3
C-C: C=Cc1n[c]cs1 + O=[C]O; 452.5
C-O: C=Cc1nc([C]=O)cs1 + hydroxyl radical, [OH]; 463.2
O-H: C=Cc1nc(C([O])=O)cs1 + hydrogen atom, [H]; 465.6
C-H: [CH]=Cc1nc(C(=O)O)cs1 + hydrogen atom, [H]; 467.3
C-C: vinyl radical, [CH]=C + O=C(O)c1cs[c]n1; 496.7
C-H: C=Cc1nc(C(=O)O)[c]s1 + hydrogen atom, [H]; 504.7

### COc1ccc(C(C)(O)C#N)cc1

C-O: methyl radical, [CH3] + CC(O)(C#N)c1ccc([O])cc1; 278.1
C-C: COc1ccc([C](O)C#N)cc1 + methyl radical, [CH3]; 289.8
C-O: COc1ccc([C](C)C#N)cc1 + hydroxyl radical, [OH]; 313.5
C-C: COc1cc[c]cc1 + C[C](O)C#N; 378.2
C-H: [CH2]Oc1ccc(C(C)(O)C#N)cc1 + hydrogen atom, [H]; 410.1
C-O: methoxy radical, C[O] + CC(O)(C#N)c1cc[c]cc1; 429.2
C-C: COc1ccc([C](C)O)cc1 + [C]#N; 430.2
C-H: [CH2]C(O)(C#N)c1ccc(OC)cc1 + hydrogen atom, [H]; 436.8
O-H: COc1ccc(C(C)([O])C#N)cc1 + hydrogen atom, [H]; 452.2
C-H: COc1[c]cc(C(C)(O)C#N)cc1 + hydrogen atom, [H]; 472.4
C-H: COc1c[c]c(C(C)(O)C#N)cc1 + hydrogen atom, [H]; 473.8

### COC(=O)C1CCCCC1Cl

C-Cl: COC(=O)C1[CH]CCCC1 + chlorine atom, [Cl]; 361.2
C-O: methyl radical, [CH3] + [O]C(=O)C1CCCCC1Cl; 370.8
C-C: CO[C]=O + ClC1[CH]CCCC1; 382.8
C-H: COC(=O)[C]1CCCCC1Cl + hydrogen atom, [H]; 384.5
C-H: COC(=O)C1CCCC[C]1Cl + hydrogen atom, [H]; 408.2
C-H: COC(=O)C1CCC[CH]C1Cl + hydrogen atom, [H]; 412.5
C-H: COC(=O)C1CC[CH]CC1Cl + hydrogen atom, [H]; 415.9
C-H: COC(=O)C1C[CH]CCC1Cl + hydrogen atom, [H]; 416.1
C-H: [CH2]OC(=O)C1CCCCC1Cl + hydrogen atom, [H]; 417.1
C-H: COC(=O)C1[CH]CCCC1Cl + hydrogen atom, [H]; 419.6
C-O: methoxy radical, C[O] + O=[C]C1CCCCC1Cl; 422.5

### CC(=O)Nc1ccc2ccc([N+](=O)[O-])cc2n1

C-N: CC(=O)Nc1ccc2cc[c]cc2n1 + O=[N+][O-]; 305.4
C-N: acetyl radical, C[C]=O + [NH]c1ccc2ccc([N+](=O)[O-])cc2n1; 370.1
C-C: methyl radical, [CH3] + O=[C]Nc1ccc2ccc([N+](=O)[O-])cc2n1; 373.2
C-H: [CH2]C(=O)Nc1ccc2ccc([N+](=O)[O-])cc2n1 + hydrogen atom, [H]; 409.8
N-H: CC(=O)[N]c1ccc2ccc([N+](=O)[O-])cc2n1 + hydrogen atom, [H]; 433.5
C-N: CC([NH])=O + O=[N+]([O-])c1ccc2cc[c]nc2c1; 464.6
C-H: CC(=O)Nc1c[c]c2ccc([N+](=O)[O-])cc2n1 + hydrogen atom, [H]; 473.5
C-H: CC(=O)Nc1ccc2[c]cc([N+](=O)[O-])cc2n1 + hydrogen atom, [H]; 475.3
C-H: CC(=O)Nc1[c]cc2ccc([N+](=O)[O-])cc2n1 + hydrogen atom, [H]; 477.0
C-H: CC(=O)Nc1ccc2c[c]c([N+](=O)[O-])cc2n1 + hydrogen atom, [H]; 484.8
C-H: CC(=O)Nc1ccc2ccc([N+](=O)[O-])[c]c2n1 + hydrogen atom, [H]; 492.1